## Computed isomers of C7H16BN3O3 (gas phase, 298.15 K, machine-learned potential, ±0.2 kcal/mol)

isomer: relative enthalpy (kcal/mol)
C[C@]1(N(N)/C=N/O)CC[C@H](B(O)O)C1: 0.0
C[C@]1(N(N)/C=N/O)CC[C@@H](B(O)O)C1: 0.1
C[C@]1(N(N)/C=N\O)CC[C@@H](B(O)O)C1: 2.8
C[C@]1(N(N)/C=N\O)CC[C@H](B(O)O)C1: 5.3